A relaxed molecule: calculated positions (Å); atoms in no particular order

20
C8H7NO4
O 0.80 1.70 2.27
C 2.21 0.16 0.56
O -1.14 -0.88 -0.46
H 2.71 0.80 1.28
H -3.58 -1.01 -1.12
C -1.86 0.22 -0.86
C 0.22 -0.73 -0.41
O -1.35 1.21 -1.28
C -3.32 -0.05 -0.70
N 0.89 -1.46 -1.27
C 2.23 -1.40 -1.24
O -1.16 0.80 1.72
H 4.01 -0.58 -0.36
C 0.82 0.11 0.55
H -3.53 -0.07 0.37
H -3.89 0.74 -1.17
C 0.03 0.88 1.54
H 2.75 -2.01 -1.96
H 0.21 2.15 2.88
C 2.93 -0.60 -0.35

Bonds of each atom but hydrogen, with their lengths:
O1: C17 1.34, H19 0.96
C2: H4 1.09, C14 1.39, C20 1.39
O3: C6 1.37, C7 1.37
C6: O3 1.37, O8 1.19, C9 1.49
C7: O3 1.37, N10 1.31, C14 1.41
O8: C6 1.19
C9: H5 1.08, C6 1.49, H15 1.09, H16 1.08
N10: C7 1.31, C11 1.34
C11: N10 1.34, H18 1.08, C20 1.39
O12: C17 1.21
C14: C2 1.39, C7 1.41, C17 1.48
C17: O1 1.34, O12 1.21, C14 1.48
C20: C2 1.39, C11 1.39, H13 1.08

Double bonds: C6=O8, O12=C17
Aromatic bonds: C2:C14, C2:C20, C7:N10, C7:C14, N10:C11, C11:C20

SMILES: CC(=O)Oc1ncccc1C(=O)O

Atoms in the order of the SMILES: C9, C6, O8, O3, C7, N10, C11, C20, C2, C14, C17, O12, O1